Tautomeric equilibria (computed, isolated molecules, 298.15 K, ±0.5 kcal/mol):

tautomer A	tautomer B	ΔH (A to B) (kcal/mol)	ΔG (A to B) (kcal/mol)	B at equilibrium (%)
C#CC=C(O)OC(O)=CC#C	C#CCC(=O)OC(=O)CC#C	-27.4	-28.4	>99
C#CC=C(O)OC(=O)CC#C	C#CCC(=O)OC(=O)CC#C	-12.7	-12.8	>99
C=C(O)Oc1ccc2cc(OC(=C)O)oc2c1	CC(=O)Oc1ccc2cc(OC(C)=O)oc2c1	-50.4	-51.2	>99
C=C(O)Oc1cc2ccc(OC(C)=O)cc2o1	CC(=O)Oc1ccc2cc(OC(C)=O)oc2c1	-25.9	-26.3	>99
C=C(O)Oc1ccc2cc(OC(C)=O)oc2c1	CC(=O)Oc1ccc2cc(OC(C)=O)oc2c1	-24.2	-24.7	>99
C1=CC2=NCOC2=NN1	c1cc2c(nn1)OCN2	3.6	3.5	<1
COC(O)=CCc1cccc(C(C)C)c1	COC(=O)CCc1cccc(C(C)C)c1	-26.1	-25.9	>99
c1cc2cncc-2n[nH]1	c1cc2c[nH]cc2nn1	-4.3	-4.3	>99
c1cc2cncc-2[nH]n1	c1cc2c[nH]cc2nn1	-6.0	-6.0	>99
COC(O)=CCCCl	COC(=O)CCCCl	-25.6	-25.4	>99
CC#CC(O)=CCCl	CC#CC(=O)CCCl	-8.4	-8.6	>99
C=C(O)Nc1csc(C2CC2)n1	CC(=O)Nc1csc(C2CC2)n1	-24.8	-25.6	>99
CC(O)=Nc1csc(C2CC2)n1	CC(=O)Nc1csc(C2CC2)n1	-6.9	-7.8	>99
COC(=O)N1CCC(C(C)C)C=C1O	COC(=O)N1CCC(C(C)C)CC1=O	-11.0	-11.8	>99
CC(O)=Cc1cnco1	CC(=O)Cc1cnco1	-3.4	-4.3	>99
C=C(O)Cc1cnco1	CC(=O)Cc1cnco1	-11.2	-11.7	>99
C=C(O)OCC(C)(C)C(=O)OC	COC(=O)C(C)(C)COC(C)=O	-25.8	-26.7	>99